Computed dissociation curves (gas phase, molecules kept rigid in the shapes that they have in contact, zero with the same shapes far apart, from a machine-learned potential, ±0.004 eV):

N#C/C=N/N and S, H···S

distance (Å),interaction energy (eV)
2.24,-0.086
2.44,-0.168
2.64,-0.186
2.84,-0.176
3.04,-0.154
3.34,-0.119
3.64,-0.089
4.14,-0.055
4.64,-0.036
5.64,-0.016
6.64,-0.009
8.64,-0.004

CC#CCCO and Clc1ccccc1, C···C

distance (Å),interaction energy (eV)
3.13,-0.070
3.33,-0.129
3.53,-0.143
3.73,-0.135
3.93,-0.119
4.23,-0.091
4.53,-0.068
5.03,-0.040
5.53,-0.023
6.53,-0.009
7.53,-0.003
9.53,0.000

ClC1CCC1 and C, Cl···C

distance (Å),interaction energy (eV)
3.75,-0.035
3.95,-0.057
4.15,-0.061
4.35,-0.058
4.55,-0.051
4.85,-0.040
5.15,-0.030
5.65,-0.018
6.15,-0.010
7.15,-0.004
8.15,-0.002
10.15,0.000

C=C/C=N/CCl and N#Cc1ccccc1, Cl···C

distance (Å),interaction energy (eV)
3.16,-0.162
3.36,-0.242
3.56,-0.262
3.76,-0.250
3.96,-0.227
4.26,-0.185
4.56,-0.147
5.06,-0.098
5.56,-0.065
6.56,-0.030
7.56,-0.015
9.56,-0.004

[O-][N+]#CBr and Cl, O···Cl

distance (Å),interaction energy (eV)
2.79,-0.067
2.99,-0.194
3.19,-0.221
3.39,-0.207
3.59,-0.178
3.89,-0.134
4.19,-0.099
4.69,-0.060
5.19,-0.038
6.19,-0.018
7.19,-0.009
9.19,-0.004

C/N=C/[C@@H]1CO1 and c1ccoc1, C···C

distance (Å),interaction energy (eV)
2.89,-0.079
3.09,-0.158
3.29,-0.176
3.49,-0.166
3.69,-0.146
3.99,-0.112
4.29,-0.084
4.79,-0.050
5.29,-0.030
6.29,-0.012
7.29,-0.006
9.29,-0.002